## Calculated isomers (gas phase, 298.15 K)

### C12H9F4N7O (±0.015 eV)

{"isomer": "CC(=O)Nc1cnc(/C(F)=C(/Nc2nccnn2)C(F)(F)F)nc1", "enthalpy_above_the_lowest_of_these_ev": 0.095}
{"isomer": "CC(=O)Nc1cnc(/C(F)=C(\\Nc2nccnn2)C(F)(F)F)nc1", "enthalpy_above_the_lowest_of_these_ev": 0.000}

### C12H17N3O2 (±0.012 eV)

{"isomer": "Cc1n[nH]nc1CC[C@H](C=O)[C@@H]1C[C@@H](C=O)C1", "enthalpy_above_the_lowest_of_these_ev": 0.014}
{"isomer": "Cc1n[nH]nc1CC[C@H](C=O)[C@@H]1C[C@H](C=O)C1", "enthalpy_above_the_lowest_of_these_ev": 0.000}

### C6H13FO (±0.016 eV)

{"isomer": "CCC[C@H](F)COC", "enthalpy_above_the_lowest_of_these_ev": 0.318}
{"isomer": "CC(C)COCCF", "enthalpy_above_the_lowest_of_these_ev": 0.313}
{"isomer": "CC(C)[C@H](CO)CF", "enthalpy_above_the_lowest_of_these_ev": 0.000}

### C11H20N2 (±0.01 eV)

{"isomer": "C1C[C@H]2CCNC[C@@H]3CCN[C@@]23C1", "enthalpy_above_the_lowest_of_these_ev": 0.620}
{"isomer": "C1C[C@H]2CCNC[C@H]3CCN[C@]23C1", "enthalpy_above_the_lowest_of_these_ev": 0.164}
{"isomer": "C1C[C@H]2CCNC[C@@H]3CCN[C@]23C1", "enthalpy_above_the_lowest_of_these_ev": 0.019}
{"isomer": "C1C[C@H]2CCNC[C@H]3CCN[C@@]23C1", "enthalpy_above_the_lowest_of_these_ev": 0.000}

### C4H9NO4 (±0.018 eV)

{"isomer": "C[C@H](CC[N+](=O)[O-])OO", "enthalpy_above_the_lowest_of_these_ev": 5.827}
{"isomer": "COCCCO[N+](=O)[O-]", "enthalpy_above_the_lowest_of_these_ev": 5.149}
{"isomer": "COC[C@H](C)O[N+](=O)[O-]", "enthalpy_above_the_lowest_of_these_ev": 5.080}
{"isomer": "O=[N+]([O-])OCCCCO", "enthalpy_above_the_lowest_of_these_ev": 4.763}
{"isomer": "O=[N+]([O-])COCCCO", "enthalpy_above_the_lowest_of_these_ev": 3.943}
{"isomer": "O=[N+]([O-])CC(CO)CO", "enthalpy_above_the_lowest_of_these_ev": 3.611}
{"isomer": "N[C@H](CO)C(=O)OCO", "enthalpy_above_the_lowest_of_these_ev": 0.618}
{"isomer": "COCC(O)(O)C(N)=O", "enthalpy_above_the_lowest_of_these_ev": 0.515}
{"isomer": "O=C(NCCO)OCO", "enthalpy_above_the_lowest_of_these_ev": 0.284}
{"isomer": "NC[C@H](O)[C@H](O)C(=O)O", "enthalpy_above_the_lowest_of_these_ev": 0.208}
{"isomer": "COC(=O)CC(N)(O)O", "enthalpy_above_the_lowest_of_these_ev": 0.068}
{"isomer": "CC(=O)OCC(N)(O)O", "enthalpy_above_the_lowest_of_these_ev": 0.000}

### C6H11NOS (±0.008 eV)

{"isomer": "C[C@H]1CSC[C@@H]1C(N)=O", "enthalpy_above_the_lowest_of_these_ev": 0.013}
{"isomer": "C[C@H]1CSC[C@H]1C(N)=O", "enthalpy_above_the_lowest_of_these_ev": 0.000}

### C3H5F3N2O2 (±0.02 eV)

{"isomer": "CONC(=O)NC(F)(F)F", "enthalpy_above_the_lowest_of_these_ev": 0.304}
{"isomer": "CNC(=O)NOC(F)(F)F", "enthalpy_above_the_lowest_of_these_ev": 0.000}

### C6H7ClO2S (±0.009 eV)

{"isomer": "C=C[C@H](Cl)S/C=C/C(=O)O", "enthalpy_above_the_lowest_of_these_ev": 0.036}
{"isomer": "C=C[C@H](Cl)S/C=C\\C(=O)O", "enthalpy_above_the_lowest_of_these_ev": 0.000}